Conformers (calculated, gas phase, atoms numbered as in the SMILES, hydrogens last, from a machine-learned potential, ±0.004 eV)

**C#C[C@]1(CB(O)O)CC[C@H]2CCCC[C@@H]2S1**

conformer: shape | relative energy (eV)
1: C2-C3-C4-B5 -174°; C3-C4-B5-O6 139°; C4-B5-O6-H20 177°; C4-B5-O7-H21 1° | 0.000
2: C2-C3-C4-B5 61°; C3-C4-B5-O6 154°; C4-B5-O6-H20 177°; C4-B5-O7-H21 0° | 0.037
3: C2-C3-C4-B5 -173°; C3-C4-B5-O6 -44°; C4-B5-O6-H20 0°; C4-B5-O7-H21 -2° | 0.109
4: C2-C3-C4-B5 -60°; C3-C4-B5-O6 -145°; C4-B5-O6-H20 2°; C4-B5-O7-H21 1° | 0.138
5: C2-C3-C4-B5 62°; C3-C4-B5-O6 3°; C4-B5-O6-H20 179°; C4-B5-O7-H21 0° | 0.215

**C#C[C@]1(CB(O)O)CC[C@@H]2CCCC[C@H]2S1**

1: C2-C3-C4-B5 -61°; C3-C4-B5-O6 -143°; C4-B5-O6-H20 -176°; C4-B5-O7-H21 0°; C2 on C3 axial; C4 on C3 equatorial; C11 on C10 equatorial; C14 on C15 equatorial; C9 on C10 equatorial; S16 on C15 equatorial | 0.000
2: C2-C3-C4-B5 54°; C3-C4-B5-O6 -158°; C4-B5-O6-H20 3°; C4-B5-O7-H21 0°; C2 on C3 axial; C4 on C3 equatorial; C11 on C10 equatorial; C14 on C15 equatorial; C9 on C10 equatorial; S16 on C15 equatorial | 0.103
3: C2-C3-C4-B5 58°; C3-C4-B5-O6 -39°; C4-B5-O6-H20 4°; C4-B5-O7-H21 -5°; C2 on C3 axial; C4 on C3 equatorial; C11 on C10 equatorial; C14 on C15 equatorial; C9 on C10 equatorial; S16 on C15 equatorial | 0.120
4: C2-C3-C4-B5 -51°; C3-C4-B5-O6 -41°; C4-B5-O6-H20 179°; C4-B5-O7-H21 177°; C2 on C3 axial; C4 on C3 equatorial; C11 on C10 equatorial; C14 on C15 equatorial; C9 on C10 equatorial; S16 on C15 equatorial | 0.256
5: C2-C3-C4-B5 66°; C3-C4-B5-O6 112°; C4-B5-O6-H20 -180°; C4-B5-O7-H21 178°; C2 on C3 axial; C4 on C3 equatorial; C11 on C10 equatorial; C14 on C15 equatorial; C9 on C10 equatorial; S16 on C15 equatorial | 0.292

**C#C[C@]1(CB(O)O)CC[C@@H]2CCCC[C@@H]2S1**

1: C2-C3-C4-B5 55°; C3-C4-B5-O6 -158°; C4-B5-O6-H20 -177°; C4-B5-O7-H21 0°; C2 on C3 axial; C4 on C3 equatorial; C11 on C10 equatorial; C14 on C15 axial; C9 on C10 axial; S16 on C15 equatorial | 0.000
2: C2-C3-C4-B5 -62°; C3-C4-B5-O6 -141°; C4-B5-O6-H20 -177°; C4-B5-O7-H21 0°; C2 on C3 axial; C4 on C3 equatorial; C11 on C10 equatorial; C14 on C15 axial; C9 on C10 axial; S16 on C15 equatorial | 0.008
3: C2-C3-C4-B5 -49°; C3-C4-B5-O6 131°; C4-B5-O6-H20 178°; C4-B5-O7-H21 179°; C2 on C3 axial; C4 on C3 equatorial; C11 on C10 equatorial; C14 on C15 axial; C9 on C10 axial; S16 on C15 equatorial | 0.261
4: C2-C3-C4-B5 50°; C3-C4-B5-O6 -109°; C4-B5-O6-H20 -180°; C4-B5-O7-H21 -178°; C2 on C3 axial; C4 on C3 equatorial; C11 on C10 equatorial; C14 on C15 axial; C9 on C10 axial; S16 on C15 equatorial | 0.318

**COc1ccc(C[C@H](C=O)S(C)(=O)=O)cc1**

1: C1-O2-C3-C4 -180°; C5-C6-C7-C8 -82°; C6-C7-C8-C9 -75°; C7-C8-C9-O10 -24°; C7-C8-S11-C12 58° | 0.000
2: C1-O2-C3-C4 -1°; C5-C6-C7-C8 100°; C6-C7-C8-C9 -65°; C7-C8-C9-O10 147°; C7-C8-S11-C12 -171° | 0.015
3: C1-O2-C3-C4 -179°; C5-C6-C7-C8 -78°; C6-C7-C8-C9 77°; C7-C8-C9-O10 9°; C7-C8-S11-C12 77° | 0.017
4: C1-O2-C3-C4 1°; C5-C6-C7-C8 -78°; C6-C7-C8-C9 78°; C7-C8-C9-O10 9°; C7-C8-S11-C12 77° | 0.020
5: C1-O2-C3-C4 0°; C5-C6-C7-C8 -109°; C6-C7-C8-C9 -173°; C7-C8-C9-O10 3°; C7-C8-S11-C12 -83° | 0.033

**CC(=O)NCC(O)(O)O**

1: C1-C2-N4-C5 -179°; C2-N4-C5-C6 71°; N4-C5-C6-O7 166°; C5-C6-O7-H16 107°; C5-C6-O8-H17 177°; hydrogen bond O9-H···O3 1.78 Å | 0.000
2: C1-C2-N4-C5 -179°; C2-N4-C5-C6 -72°; N4-C5-C6-O7 -49°; C5-C6-O7-H16 -178°; C5-C6-O8-H17 -108°; hydrogen bond O9-H···O3 1.78 Å | 0.000
3: C1-C2-N4-C5 176°; C2-N4-C5-C6 82°; N4-C5-C6-O7 -179°; C5-C6-O7-H16 -177°; C5-C6-O8-H17 -14°; hydrogen bond O8-H···O3 1.87 Å | 0.025
4: C1-C2-N4-C5 -176°; C2-N4-C5-C6 -78°; N4-C5-C6-O7 -177°; C5-C6-O7-H16 90°; C5-C6-O8-H17 -6°; hydrogen bond O8-H···O3 1.81 Å | 0.085
5: C1-C2-N4-C5 171°; C2-N4-C5-C6 131°; N4-C5-C6-O7 180°; C5-C6-O7-H16 94°; C5-C6-O8-H17 43° | 0.158

**CS(=O)(=O)CNC(=O)c1cccc(Br)c1**

1: C1-S2-C5-N6 -70°; S2-C5-N6-C7 95°; C5-N6-C7-O8 4°; N6-C7-C9-C10 -23° | 0.000
2: C1-S2-C5-N6 69°; S2-C5-N6-C7 -96°; C5-N6-C7-O8 -3°; N6-C7-C9-C10 -160° | 0.000
3: C1-S2-C5-N6 -69°; S2-C5-N6-C7 99°; C5-N6-C7-O8 6°; N6-C7-C9-C10 29° | 0.002
4: C1-S2-C5-N6 68°; S2-C5-N6-C7 -96°; C5-N6-C7-O8 -7°; N6-C7-C9-C10 158° | 0.006
5: C1-S2-C5-N6 -179°; S2-C5-N6-C7 -103°; C5-N6-C7-O8 -11°; N6-C7-C9-C10 -157° | 0.148